## Computed conformers (gas phase, atoms numbered as in the SMILES, hydrogens last, from a machine-learned potential, ±0.4 kJ/mol)

### COC(=O)[C@@H]1C[C@@H](C(=O)Oc2cc[nH]n2)CCC[C@@H]1C=O

| conformer | shape | ΔE (kJ/mol) |
| --- | --- | --- |
| 1 | C1-O2-C3-O4 1°; O2-C3-C5-C6 -51°; C6-C7-C8-O9 22°; C7-C8-O10-C11 -177°; C8-O10-C11-C12 19° | 0.00 |
| 2 | C1-O2-C3-O4 1°; O2-C3-C5-C6 170°; C6-C7-C8-O9 28°; C7-C8-O10-C11 -175°; C8-O10-C11-C12 23° | 0.14 |
| 3 | C1-O2-C3-O4 -1°; O2-C3-C5-C6 -168°; C6-C7-C8-O9 -144°; C7-C8-O10-C11 177°; C8-O10-C11-C12 -13° | 3.65 |
| 4 | C1-O2-C3-O4 -1°; O2-C3-C5-C6 -38°; C6-C7-C8-O9 27°; C7-C8-O10-C11 -176°; C8-O10-C11-C12 18° | 5.00 |
| 5 | C1-O2-C3-O4 -4°; O2-C3-C5-C6 109°; C6-C7-C8-O9 21°; C7-C8-O10-C11 -176°; C8-O10-C11-C12 -24° | 6.15 |

### C=C[C@@H](O)S/C=C/c1ccc(F)cc1

| conformer | shape | ΔE (kJ/mol) |
| --- | --- | --- |
| 1 | C1-C2-C3-O4 -7°; C2-C3-O4-H19 169°; C2-C3-S5-C6 -62°; C3-S5-C6-C7 -148°; C6-C7-C8-C9 13° | 0.00 |
| 2 | C1-C2-C3-O4 -5°; C2-C3-O4-H19 170°; C2-C3-S5-C6 -60°; C3-S5-C6-C7 -170°; C6-C7-C8-C9 171° | 0.69 |
| 3 | C1-C2-C3-O4 123°; C2-C3-O4-H19 174°; C2-C3-S5-C6 -62°; C3-S5-C6-C7 151°; C6-C7-C8-C9 172° | 5.35 |
| 4 | C1-C2-C3-O4 126°; C2-C3-O4-H19 174°; C2-C3-S5-C6 -59°; C3-S5-C6-C7 149°; C6-C7-C8-C9 -9° | 5.36 |
| 5 | C1-C2-C3-O4 -145°; C2-C3-O4-H19 177°; C2-C3-S5-C6 -63°; C3-S5-C6-C7 -165°; C6-C7-C8-C9 14° | 6.99 |